Computed enthalpies of homolysis (gas phase, 298.15 K, some bonds left out, ±2 kJ/mol)

OCC1COC(C2CC2)C1:

bond: radicals formed | enthalpy of homolysis (kJ/mol)
C-H: OCC1COC(C2[CH]C2)C1 + hydrogen atom ([H]) | 455
C-H: OCC1COC([C]2CC2)C1 + hydrogen atom ([H]) | 446
O-H: [O]CC1COC(C2CC2)C1 + hydrogen atom ([H]) | 440
C-H: OCC1[CH]C(C2CC2)OC1 + hydrogen atom ([H]) | 411
C-H: OC[C]1COC(C2CC2)C1 + hydrogen atom ([H]) | 411
C-C: OCC1C[CH]OC1 + [CH]1CC1 | 398
C-O: hydroxyl radical ([OH]) + [CH2]C1COC(C2CC2)C1 | 395
C-H: O[CH]C1COC(C2CC2)C1 + hydrogen atom ([H]) | 393
C-H: OCC1[CH]OC(C2CC2)C1 + hydrogen atom ([H]) | 392
C-H: OCC1CO[C](C2CC2)C1 + hydrogen atom ([H]) | 385
C-C: [CH2]O + [CH]1COC(C2CC2)C1 | 357

CC(C)CNC(=O)NCO:

O-H: CC(C)CNC(=O)NC[O] + hydrogen atom ([H]) | 452
N-H: CC(C)CNC(=O)[N]CO + hydrogen atom ([H]) | 434
N-H: CC(C)C[N]C(=O)NCO + hydrogen atom ([H]) | 433
C-H: [CH2]C(C)CNC(=O)NCO + hydrogen atom ([H]) | 425
C-H: C[C](C)CNC(=O)NCO + hydrogen atom ([H]) | 406
C-N: CC(C)C[NH] + O=[C]NCO | 403
C-N: CC(C)CN[C]=O + [NH]CO | 401
C-H: CC(C)CNC(=O)N[CH]O + hydrogen atom ([H]) | 398
C-O: [CH2]NC(=O)NCC(C)C + hydroxyl radical ([OH]) | 396
C-H: CC(C)[CH]NC(=O)NCO + hydrogen atom ([H]) | 395
C-N: CC(C)CNC([NH])=O + [CH2]O | 390
C-N: [CH2]C(C)C + [NH]C(=O)NCO | 388
C-C: methyl radical ([CH3]) + C[CH]CNC(=O)NCO | 373
C-C: isopropyl radical (C[CH]C) + [CH2]NC(=O)NCO | 344

Cc1cc(C(F)F)c(S(N)(=O)=O)cc1OC(F)(F)F:

C-F: Cc1cc(C(F)F)c(S(N)(=O)=O)cc1O[C](F)F + fluorine atom ([F]) | 528
C-H: Cc1cc(C(F)F)c(S(N)(=O)=O)[c]c1OC(F)(F)F + hydrogen atom ([H]) | 486
C-H: Cc1[c]c(C(F)F)c(S(N)(=O)=O)cc1OC(F)(F)F + hydrogen atom ([H]) | 478
C-O: Cc1[c]cc(S(N)(=O)=O)c(C(F)F)c1 + [O]C(F)(F)F | 458
N-H: Cc1cc(C(F)F)c(S([NH])(=O)=O)cc1OC(F)(F)F + hydrogen atom ([H]) | 453
C-F: Cc1cc([CH]F)c(S(N)(=O)=O)cc1OC(F)(F)F + fluorine atom ([F]) | 451
C-C: Cc1c[c]c(S(N)(=O)=O)cc1OC(F)(F)F + F[CH]F | 447
C-C: methyl radical ([CH3]) + NS(=O)(=O)c1cc(OC(F)(F)F)[c]cc1C(F)F | 446
C-H: Cc1cc([C](F)F)c(S(N)(=O)=O)cc1OC(F)(F)F + hydrogen atom ([H]) | 406
C-H: [CH2]c1cc(C(F)F)c(S(N)(=O)=O)cc1OC(F)(F)F + hydrogen atom ([H]) | 375
C-S: Cc1cc(C(F)F)[c]cc1OC(F)(F)F + N[S](=O)=O | 352
C-O: Cc1cc(C(F)F)c(S(N)(=O)=O)cc1[O] + F[C](F)F | 342
N-S: Cc1cc(C(F)F)c([S](=O)=O)cc1OC(F)(F)F + amino radical ([NH2]) | 329

S=C(NBr)NCCl:

N-H: S=C([N]CCl)NBr + hydrogen atom ([H]) | 410
C-H: S=C(NBr)N[CH]Cl + hydrogen atom ([H]) | 388
N-H: S=C([N]Br)NCCl + hydrogen atom ([H]) | 379
C-N: [NH]C(=S)NBr + [CH2]Cl | 336
C-N: S=[C]NCCl + [NH]Br | 332
C-Cl: [CH2]NC(=S)NBr + chlorine atom ([Cl]) | 315
Br-N: [NH]C(=S)NCCl + bromine atom ([Br]) | 168

Cc1c[nH]c(O)n1:

C-H: Cc1[c][nH]c(O)n1 + hydrogen atom ([H]) | 505
C-O: Cc1c[nH][c]n1 + hydroxyl radical ([OH]) | 498
C-C: methyl radical ([CH3]) + Oc1n[c]c[nH]1 | 462
C-H: [CH2]c1c[nH]c(O)n1 + hydrogen atom ([H]) | 375
N-H: CC1=C[N]C(O)=N1 + hydrogen atom ([H]) | 357
O-H: Cc1c[nH]c([O])n1 + hydrogen atom ([H]) | 321

COC(=O)c1cc(C(N)=O)[nH]n1:

C-H: COC(=O)c1[c]c(C(N)=O)[nH]n1 + hydrogen atom ([H]) | 508
N-H: COC(=O)c1cc(C([NH])=O)[nH]n1 + hydrogen atom ([H]) | 473
C-C: CO[C]=O + NC(=O)c1c[c]n[nH]1 | 466
N-H: COC(=O)C1=N[N]C(C(N)=O)=C1 + hydrogen atom ([H]) | 465
C-C: COC(=O)c1c[c][nH]n1 + N[C]=O | 461
C-N: COC(=O)c1cc([C]=O)[nH]n1 + amino radical ([NH2]) | 426
C-O: methoxy radical (C[O]) + NC(=O)c1cc([C]=O)n[nH]1 | 420
C-H: [CH2]OC(=O)c1cc(C(N)=O)[nH]n1 + hydrogen atom ([H]) | 415
C-O: methyl radical ([CH3]) + NC(=O)c1cc(C([O])=O)n[nH]1 | 371